Conformers of CC/C=C\C(F)(F)F, calculated (isolated molecules, atoms numbered as in the SMILES, hydrogens last, from a machine-learned potential, ±0.1 kcal/mol)

conformer	shape	ΔE (kcal/mol)
1	C1-C2-C3-C4 -112°; C3-C4-C5-F6 56°	0.00
2	C1-C2-C3-C4 116°; C3-C4-C5-F6 127°	0.97